Distorted molecules: computed positions (Å) and forces (eV/Å, ±0.009); atoms in the order of the SMILES, hydrogens last

C/N=C(\CCOC)[C@@H]1CO1:

Energy above the relaxed shape: 0.457 eV

23
positions, forces
C 0.455 -2.457 -0.779 0.741 1.103 -0.372
N 1.529 -1.419 -0.655 -1.433 -0.032 -0.306
C 1.177 -0.181 -0.521 0.527 -1.709 -0.152
C -0.200 0.379 -0.412 -1.067 0.348 -0.324
C -0.802 0.114 0.987 1.788 0.847 -0.315
O -1.968 0.784 1.202 -2.452 0.604 0.052
C -3.115 0.233 0.528 2.950 -3.152 -0.802
C 2.334 0.712 -0.426 -1.101 1.689 0.402
C 2.263 1.985 0.318 -0.646 0.109 1.519
O 2.142 1.997 -1.062 0.347 0.099 -0.912
H 0.654 -3.065 -1.667 0.153 0.054 0.318
H 0.525 -3.051 0.112 -0.079 -0.521 0.285
H -0.555 -2.057 -0.876 0.024 0.026 0.092
H -0.193 1.475 -0.611 0.027 -0.798 0.194
H -0.895 -0.079 -1.152 0.680 0.313 0.266
H -0.108 0.487 1.743 0.084 0.051 -0.043
H -0.880 -0.929 1.171 -0.309 -1.243 0.017
H -3.986 0.703 0.838 -1.315 0.864 0.668
H -3.139 -0.930 0.740 -0.243 2.114 -0.183
H -2.975 0.302 -0.572 -0.302 0.209 0.549
H 3.272 0.278 -0.586 1.121 -0.610 -0.244
H 1.321 2.230 0.861 0.782 -0.198 -0.338
H 3.167 2.411 0.770 -0.278 -0.169 -0.373

Bond to hydrogen, length, relaxed length, force on H away from its neighbour:
C1–H11 1.094 1.088 -0.260
C1–H12 1.073 1.090 0.520
C1–H13 1.091 1.092 -0.021
C4–H14 1.114 1.089 -0.820
C4–H15 1.114 1.089 -0.730
C5–H16 1.092 1.089 0.041
C5–H17 1.062 1.096 1.246
C7–H18 1.037 1.085 1.696
C7–H19 1.182 1.094 -2.107
C7–H20 1.111 1.092 -0.569
C8–H21 1.046 1.082 1.296
C9–H22 1.115 1.084 -0.869
C9–H23 1.097 1.082 -0.448

CN(C)/C=N\OC(=O)C[Si](C)(C)C:

Energy above the relaxed shape: 7.120 eV

31
positions, forces
C 0.129 3.122 3.207 5.448 1.048 -4.257
N -0.393 2.601 2.009 -2.142 -0.539 -0.370
C -0.335 3.526 0.831 8.463 1.664 7.554
C -0.671 1.274 2.006 -0.571 -3.235 -4.186
N -0.936 0.393 0.890 1.497 2.075 10.024
O -1.218 1.093 -0.171 0.170 -0.591 -4.560
C -1.245 0.131 -1.144 -4.072 5.241 -9.355
O -1.485 0.582 -2.399 1.828 -1.034 5.678
C -1.425 -1.257 -1.094 5.980 0.247 10.790
Si 0.256 -2.062 -1.348 1.678 -0.348 0.641
C 0.555 -1.826 -3.166 4.641 -8.938 4.029
C 1.604 -1.129 -0.392 -0.023 -3.747 2.050
C 0.293 -3.927 -0.704 -1.156 4.268 0.650
H 1.373 3.109 3.053 -2.923 0.907 0.636
H 0.027 2.602 4.018 -0.969 -3.935 4.188
H -0.296 4.013 3.467 -0.495 2.886 0.095
H -0.924 3.288 0.172 -6.456 -2.102 -6.566
H -0.356 4.599 1.207 -0.242 -1.536 -0.575
H 0.713 3.294 0.449 -1.060 0.904 -0.011
H -0.655 0.708 2.948 0.306 0.563 -0.530
H -2.003 -1.751 -1.630 -5.671 -3.204 -5.283
H -1.593 -1.583 0.091 0.166 0.673 -2.856
H -0.038 -2.456 -3.678 -2.474 -1.676 -2.034
H 1.647 -2.251 -3.517 -2.158 0.571 1.281
H 0.643 -0.982 -3.498 -0.048 9.482 -3.394
H 1.676 -0.138 -0.510 0.303 3.760 -1.326
H 2.584 -1.609 -0.562 -0.337 0.274 -0.266
H 1.516 -1.136 0.729 -0.380 -0.638 -0.801
H 1.190 -4.374 -0.986 1.339 -0.952 0.207
H -0.033 -3.777 0.341 1.057 -0.541 -0.137
H -0.546 -4.325 -1.145 -1.701 -1.549 -1.316

Bond to hydrogen, length, relaxed length, force on H away from its neighbour:
C1–H14 1.254 1.094 -2.988
C1–H15 0.969 1.087 5.720
C1–H16 1.021 1.088 2.749
C3–H17 0.915 1.080 9.428
C3–H18 1.137 1.088 -1.635
C3–H19 1.139 1.094 -1.155
C4–H20 1.099 1.084 -0.740
C9–H21 0.930 1.090 8.269
C9–H22 1.240 1.086 -2.928
C11–H23 1.005 1.091 3.545
C11–H24 1.223 1.090 -2.492
C11–H25 0.911 1.092 10.015
C12–H26 1.001 1.092 3.902
C12–H27 1.104 1.090 -0.377
C12–H28 1.124 1.089 -0.765
C13–H29 1.041 1.091 1.506
C13–H30 1.105 1.091 -0.515
C13–H31 1.028 1.091 2.552

NCC[C@@H](N)CO:

Energy above the relaxed shape: 1.054 eV

19
positions, forces
N 0.890 1.670 0.699 -0.621 0.419 2.000
C -0.133 1.539 -0.274 4.716 -2.527 -6.395
C -1.085 0.435 -0.141 -1.500 -0.154 1.407
C -0.680 -1.050 -0.166 0.361 0.073 -0.117
N -0.140 -1.511 -1.439 -0.030 -0.007 0.076
C 0.298 -1.467 0.928 0.022 -0.047 0.023
O 1.616 -1.014 0.701 -0.029 0.025 0.027
H 0.370 2.033 1.489 0.629 0.099 0.797
H 1.597 2.358 0.477 -0.188 0.020 -0.267
H 0.592 1.142 -1.289 -1.848 0.992 2.111
H -0.502 2.404 -0.741 -0.990 1.448 0.192
H -1.880 0.562 -0.881 0.099 0.103 0.025
H -1.539 0.663 0.830 -0.610 -0.559 0.213
H -1.601 -1.610 0.028 -0.021 0.091 -0.012
H 0.840 -1.263 -1.495 -0.001 0.029 -0.009
H -0.621 -1.093 -2.223 0.013 0.016 -0.013
H -0.077 -1.124 1.899 0.000 -0.001 -0.003
H 0.343 -2.555 0.947 0.000 0.030 -0.004
H 1.589 -0.048 0.825 -0.003 -0.050 -0.050

Bond to hydrogen, length, relaxed length, force on H away from its neighbour:
N1–H8 1.013 1.013 0.334
N1–H9 1.011 1.011 -0.059
C2–H10 1.309 1.091 -2.961
C2–H11 1.050 1.093 1.455
C3–H12 1.094 1.094 -0.077
C3–H13 1.096 1.096 0.325
C4–H14 1.095 1.095 -0.031
N5–H15 1.012 1.012 0.007
N5–H16 1.010 1.010 0.011
C6–H17 1.096 1.096 -0.003
C6–H18 1.089 1.089 -0.030
O7–H19 0.974 0.974 -0.056